## Tautomers (computed, isolated molecules, 298.15 K, ±2 kJ/mol)

tautomer A: tautomer B, ΔH (A to B) (kJ/mol), ΔG (A to B) (kJ/mol), B at equilibrium (%)
CC=CC(=O)C=CCN(C)C: C=CCC(=O)C=CCN(C)C, 15.7, 17.3, <1
C=CC=C(O)C=CCN(C)C: C=CCC(=O)C=CCN(C)C, 2.1, -3.7, 82
C=CC=C(O)C=CCNC(C)=O: C=CCC(=O)C=CCNC(C)=O, -1.8, -7.6, 96
CC=CC(=O)C=CCNC(C)=O: C=CCC(=O)C=CCNC(C)=O, 19.2, 19.3, <1
C=CCC(=O)C=CCNC(=C)O: C=CCC(=O)C=CCNC(C)=O, -103.8, -106.2, >99
CC=CC(=O)C=CCN=C(C)O: C=CCC(=O)C=CCNC(C)=O, -26.6, -32.4, >99
C=CC=C(O)C=CCOC: C=CCC(=O)C=CCOC, -13.5, -20.0, >99
CC=CC(=O)C=CCOC: C=CCC(=O)C=CCOC, 17.1, 17.4, <1